# Calculated enthalpies of homolysis of Cc1ccc(C=CN)cc1 (isolated molecules, 298.15 K, machine-learned potential, ±0.5 kcal/mol)

bond: radicals formed | enthalpy of homolysis (kcal/mol)
C-C: Cc1cc[c]cc1 + [CH]=CN | 118.2
C-H: Cc1c[c]c(C=CN)cc1 + hydrogen atom, [H] | 112.6
C-H: Cc1[c]cc(C=CN)cc1 + hydrogen atom, [H] | 112.1
C-H: Cc1ccc(C=[C]N)cc1 + hydrogen atom, [H] | 106.6
C-H: Cc1ccc([C]=CN)cc1 + hydrogen atom, [H] | 106.1
C-C: methyl radical, [CH3] + NC=Cc1cc[c]cc1 | 103.3
C-N: [CH]=Cc1ccc(C)cc1 + amino radical, [NH2] | 102.3
C-H: [CH2]c1ccc(C=CN)cc1 + hydrogen atom, [H] | 88.1
N-H: Cc1ccc(C=C[NH])cc1 + hydrogen atom, [H] | 82.4